## Conformers, computed (gas phase, atoms numbered as in the SMILES, hydrogens last, machine-learned potential, ±0.004 eV)

### C=C[C@H](N)S/C=C\[N+](=O)[O-]

| conformer | shape | relative energy (eV) |
| --- | --- | --- |
| 1 | C1-C2-C3-N4 8°; C2-C3-N4-H15 61°; C2-C3-S5-C6 65°; C3-S5-C6-C7 179°; C6-C7-N8-O9 -179° | 0.000 |
| 2 | C1-C2-C3-N4 -126°; C2-C3-N4-H15 -178°; C2-C3-S5-C6 -61°; C3-S5-C6-C7 -177°; C6-C7-N8-O9 -1° | 0.046 |
| 3 | C1-C2-C3-N4 -123°; C2-C3-N4-H15 176°; C2-C3-S5-C6 71°; C3-S5-C6-C7 -177°; C6-C7-N8-O9 178° | 0.050 |
| 4 | C1-C2-C3-N4 -4°; C2-C3-N4-H15 -65°; C2-C3-S5-C6 -164°; C3-S5-C6-C7 -176°; C6-C7-N8-O9 -2° | 0.064 |

### C=C[C@H](N)S/C=C\c1ccc(N)cc1

| conformer | shape | relative energy (eV) |
| --- | --- | --- |
| 1 | C1-C2-C3-N4 -5°; C2-C3-N4-H19 178°; C2-C3-S5-C6 -168°; C3-S5-C6-C7 -156°; C6-C7-C8-C9 161° | 0.000 |
| 2 | C1-C2-C3-N4 -128°; C2-C3-N4-H19 -176°; C2-C3-S5-C6 -65°; C3-S5-C6-C7 -160°; C6-C7-C8-C9 -21° | 0.033 |
| 3 | C1-C2-C3-N4 -126°; C2-C3-N4-H19 -175°; C2-C3-S5-C6 -66°; C3-S5-C6-C7 170°; C6-C7-C8-C9 18° | 0.043 |
| 4 | C1-C2-C3-N4 -129°; C2-C3-N4-H19 175°; C2-C3-S5-C6 -73°; C3-S5-C6-C7 -161°; C6-C7-C8-C9 158° | 0.066 |
| 5 | C1-C2-C3-N4 5°; C2-C3-N4-H19 -63°; C2-C3-S5-C6 -169°; C3-S5-C6-C7 -176°; C6-C7-C8-C9 -15° | 0.071 |

### C=C[C@H](NC(C)=O)S/C=C/B(O)O

| conformer | shape | relative energy (eV) |
| --- | --- | --- |
| 1 | C1-C2-C3-N4 -126°; C2-C3-N4-C5 149°; C3-N4-C5-C6 172°; C2-C3-S8-C9 -177°; C3-S8-C9-C10 -126°; hydrogen bond O13-H···O7 2.04 Å | 0.000 |
| 2 | C1-C2-C3-N4 -126°; C2-C3-N4-C5 129°; C3-N4-C5-C6 177°; C2-C3-S8-C9 -180°; C3-S8-C9-C10 -166° | 0.188 |
| 3 | C1-C2-C3-N4 -127°; C2-C3-N4-C5 135°; C3-N4-C5-C6 177°; C2-C3-S8-C9 -58°; C3-S8-C9-C10 -172° | 0.236 |
| 4 | C1-C2-C3-N4 -123°; C2-C3-N4-C5 -60°; C3-N4-C5-C6 -168°; C2-C3-S8-C9 -167°; C3-S8-C9-C10 -168° | 0.331 |

### C=C[C@H](NC(C)=O)S/C=C/C

| conformer | shape | relative energy (eV) |
| --- | --- | --- |
| 1 | C1-C2-C3-N4 -7°; C2-C3-N4-C5 139°; C3-N4-C5-C6 169°; C2-C3-S8-C9 -174°; C3-S8-C9-C10 -134° | 0.000 |
| 2 | C1-C2-C3-N4 1°; C2-C3-N4-C5 126°; C3-N4-C5-C6 172°; C2-C3-S8-C9 63°; C3-S8-C9-C10 129° | 0.041 |
| 3 | C1-C2-C3-N4 -1°; C2-C3-N4-C5 142°; C3-N4-C5-C6 167°; C2-C3-S8-C9 62°; C3-S8-C9-C10 124° | 0.041 |
| 4 | C1-C2-C3-N4 -1°; C2-C3-N4-C5 132°; C3-N4-C5-C6 172°; C2-C3-S8-C9 63°; C3-S8-C9-C10 128° | 0.043 |
| 5 | C1-C2-C3-N4 -130°; C2-C3-N4-C5 142°; C3-N4-C5-C6 170°; C2-C3-S8-C9 176°; C3-S8-C9-C10 -132° | 0.045 |

### C=C[C@H](NC(C)=O)S/C=C\C

| conformer | shape | relative energy (eV) |
| --- | --- | --- |
| 1 | C1-C2-C3-N4 -7°; C2-C3-N4-C5 135°; C3-N4-C5-C6 170°; C2-C3-S8-C9 -172°; C3-S8-C9-C10 -154° | 0.000 |
| 2 | C1-C2-C3-N4 -6°; C2-C3-N4-C5 135°; C3-N4-C5-C6 172°; C2-C3-S8-C9 -172°; C3-S8-C9-C10 -150° | 0.002 |
| 3 | C1-C2-C3-N4 -1°; C2-C3-N4-C5 136°; C3-N4-C5-C6 172°; C2-C3-S8-C9 63°; C3-S8-C9-C10 137° | 0.039 |
| 4 | C1-C2-C3-N4 -126°; C2-C3-N4-C5 135°; C3-N4-C5-C6 174°; C2-C3-S8-C9 179°; C3-S8-C9-C10 -152° | 0.047 |
| 5 | C1-C2-C3-N4 -129°; C2-C3-N4-C5 134°; C3-N4-C5-C6 176°; C2-C3-S8-C9 180°; C3-S8-C9-C10 -155° | 0.050 |

### C=C[C@H](NC(C)=O)S/C=C/C#N

| conformer | shape | relative energy (eV) |
| --- | --- | --- |
| 1 | C1-C2-C3-N4 -9°; C2-C3-N4-C5 138°; C3-N4-C5-C6 175°; C2-C3-S8-C9 -170°; C3-S8-C9-C10 -165° | 0.000 |
| 2 | C1-C2-C3-N4 -8°; C2-C3-N4-C5 138°; C3-N4-C5-C6 175°; C2-C3-S8-C9 -170°; C3-S8-C9-C10 -163° | 0.000 |
| 3 | C1-C2-C3-N4 -127°; C2-C3-N4-C5 140°; C3-N4-C5-C6 176°; C2-C3-S8-C9 179°; C3-S8-C9-C10 -163° | 0.040 |
| 4 | C1-C2-C3-N4 -2°; C2-C3-N4-C5 146°; C3-N4-C5-C6 172°; C2-C3-S8-C9 58°; C3-S8-C9-C10 160° | 0.045 |
| 5 | C1-C2-C3-N4 0°; C2-C3-N4-C5 148°; C3-N4-C5-C6 173°; C2-C3-S8-C9 59°; C3-S8-C9-C10 158° | 0.050 |